Bond lengths and angles, calculated (gas phase, atoms numbered as in the SMILES, hydrogens last):

C=C[C@@H](C[C@@H](C=C)C(C)=O)C1CCC1

bond: length (Å)
- C1=C2: 1.332
- C2-C3: 1.499
- C3-C4: 1.532
- C4-C5: 1.534
- C5-C6: 1.502
- C6=C7: 1.332
- C5-C8: 1.525
- C8-C9: 1.510
- C8=O10: 1.211
- C3-C11: 1.520
- C11-C12: 1.547
- C12-C13: 1.545
- C13-C14: 1.544
- C14-C11: 1.544
- C1-H15: 1.081
- C1-H16: 1.082
- C2-H17: 1.087
- C3-H18: 1.097
- C4-H19: 1.093
- C4-H20: 1.094
- C5-H21: 1.090
- C6-H22: 1.086
- C7-H23: 1.080
- C7-H24: 1.082
- C9-H25: 1.091
- C9-H26: 1.085
- C9-H27: 1.089
- C11-H28: 1.094
- C12-H29: 1.092
- C12-H30: 1.088
- C13-H31: 1.089
- C13-H32: 1.087
- C14-H33: 1.091
- C14-H34: 1.087

angle: value (degrees)
- C1-C2-C3: 124.8
- C2-C3-C4: 111.3
- C2-C3-C11: 110.4
- C4-C3-C11: 110.3
- C3-C4-C5: 113.6
- C4-C5-C6: 110.8
- C4-C5-C8: 110.8
- C6-C5-C8: 110.5
- C5-C6-C7: 123.9
- C5-C8-C9: 117.9
- C5-C8-O10: 120.9
- C9-C8-O10: 121.2
- C3-C11-C12: 118.8
- C3-C11-C14: 118.7

CS(=O)(=O)c1nc[nH]n1

bond: length (Å)
- C1-S2: 1.760
- S2=O3: 1.429
- S2=O4: 1.428
- S2-C5: 1.772
- C5:N6: 1.356
- N6:C7: 1.316
- C7:N8: 1.345
- N8:N9: 1.349
- N9:C5: 1.320
- C1-H10: 1.085
- C1-H11: 1.088
- C1-H12: 1.085
- C7-H13: 1.076
- N8-H14: 1.004

angle: value (degrees)
- C1-S2-O3: 108.8
- C1-S2-O4: 108.8
- C1-S2-C5: 102.1
- O3-S2-O4: 120.5
- O3-S2-C5: 107.5
- O4-S2-C5: 107.5
- S2-C5-N6: 121.7
- S2-C5-N9: 122.2
- N6-C5-N9: 116.1
- C5-N6-C7: 102.0
- N6-C7-N8: 110.3
- C7-N8-N9: 110.3
- N8-N9-C5: 101.3

O=C/C=C/[C@H](O)S

bond: length (Å)
- O1=C2: 1.210
- C2-C3: 1.468
- C3=C4: 1.336
- C4-C5: 1.489
- C5-O6: 1.400
- C5-S7: 1.827
- C2-H8: 1.106
- C3-H9: 1.080
- C4-H10: 1.084
- C5-H11: 1.095
- O6-H12: 0.960
- S7-H13: 1.339

angle: value (degrees)
- O1-C2-C3: 124.1
- C2-C3-C4: 119.5
- C3-C4-C5: 124.6
- C4-C5-O6: 109.5
- C4-C5-S7: 110.2
- O6-C5-S7: 113.1

O=C/C=C\[C@H](O)S

bond: length (Å)
- O1=C2: 1.219
- C2-C3: 1.465
- C3=C4: 1.346
- C4-C5: 1.500
- C5-O6: 1.381
- C5-S7: 1.842
- C2-H8: 1.100
- C3-H9: 1.082
- C4-H10: 1.084
- C5-H11: 1.089
- O6-H12: 0.971
- S7-H13: 1.339

angle: value (degrees)
- O1-C2-C3: 126.3
- C2-C3-C4: 128.0
- C3-C4-C5: 130.0
- C4-C5-O6: 116.9
- C4-C5-S7: 106.3
- O6-C5-S7: 115.3

CSCOC(=O)CS(C)(=O)=O

bond: length (Å)
- C1-S2: 1.803
- S2-C3: 1.785
- C3-O4: 1.440
- O4-C5: 1.337
- C5=O6: 1.203
- C5-C7: 1.505
- C7-S8: 1.792
- S8-C9: 1.762
- S8=O10: 1.431
- S8=O11: 1.433
- C1-H12: 1.088
- C1-H13: 1.087
- C1-H14: 1.086
- C3-H15: 1.086
- C3-H16: 1.085
- C7-H17: 1.088
- C7-H18: 1.086
- C9-H19: 1.086
- C9-H20: 1.086
- C9-H21: 1.088

angle: value (degrees)
- C1-S2-C3: 98.9
- S2-C3-O4: 112.7
- C3-O4-C5: 115.2
- O4-C5-O6: 125.1
- O4-C5-C7: 111.2
- O6-C5-C7: 123.7
- C5-C7-S8: 111.1
- C7-S8-C9: 103.9
- C7-S8-O10: 106.4
- C7-S8-O11: 107.8
- C9-S8-O10: 108.8
- C9-S8-O11: 108.3
- O10-S8-O11: 120.3

COC(=O)c1cccc2ccncc12

bond: length (Å)
- C1-O2: 1.432
- O2-C3: 1.343
- C3=O4: 1.207
- C3-C5: 1.491
- C5:C6: 1.377
- C6:C7: 1.410
- C7:C8: 1.368
- C8:C9: 1.416
- C9:C10: 1.413
- C10:C11: 1.367
- C11:N12: 1.358
- N12:C13: 1.314
- C13:C14: 1.425
- C14:C5: 1.429
- C14:C9: 1.416
- C1-H15: 1.084
- C1-H16: 1.087
- C1-H17: 1.087
- C6-H18: 1.079
- C7-H19: 1.080
- C8-H20: 1.082
- C10-H21: 1.081
- C11-H22: 1.081
- C13-H23: 1.079

angle: value (degrees)
- C1-O2-C3: 114.2
- O2-C3-O4: 122.7
- O2-C3-C5: 111.7
- O4-C3-C5: 125.5
- C3-C5-C6: 118.7
- C3-C5-C14: 121.5
- C6-C5-C14: 119.8
- C5-C6-C7: 121.1
- C6-C7-C8: 120.2
- C7-C8-C9: 120.3
- C8-C9-C10: 121.8
- C8-C9-C14: 120.1
- C10-C9-C14: 118.1
- C9-C10-C11: 119.3